Geometry and vibrations of NC(=O)[C@H]1CS[C@H]([C@@H](N)C(=O)Nc2ncn[nH]2)[C@H](Cl)[C@@H]1C(=O)O, C11H15ClN6O4S (calculated, gas phase, Å, at the energy minimum)

38
C11H15ClN6O4S
N -4.8200 -1.8890 -0.0538
C -3.5633 -1.9838 -0.5625
O -3.1248 -2.9986 -1.0701
C -2.6711 -0.7690 -0.3392
C -1.7413 -1.1105 0.8273
S -0.6269 0.2413 1.2531
C 0.1490 0.3704 -0.3773
C 1.3205 1.3609 -0.3285
N 1.0223 2.5620 0.4402
C 2.5174 0.6174 0.2671
O 3.0419 -0.3114 -0.3278
N 2.9218 1.0670 1.4772
C 3.9650 0.5214 2.1975
N 4.3498 0.9427 3.3832
C 5.3921 0.1050 3.6482
N 5.6615 -0.7828 2.7125
N 4.7220 -0.4984 1.7744
C -0.8512 0.6271 -1.4993
Cl -1.7004 2.2058 -1.3351
C -1.8820 -0.4976 -1.6157
C -2.8243 -0.2224 -2.7672
O -4.0205 -0.1465 -2.6790
O -2.1586 -0.0715 -3.9251
H -5.2281 -0.9775 0.0441
H -5.4437 -2.6438 -0.2834
H -3.2684 0.1063 -0.0831
H -1.1666 -2.0071 0.5910
H -2.3247 -1.3090 1.7255
H 0.5907 -0.6029 -0.6137
H 1.6036 1.5638 -1.3673
H 1.5963 3.3330 0.1259
H 0.0577 2.8363 0.3154
H 2.3732 1.8023 1.9018
H 5.9647 0.1570 4.5567
H 4.6265 -0.9987 0.9065
H -0.3090 0.7029 -2.4401
H -1.3306 -1.4075 -1.8738
H -2.8204 0.1055 -4.6056

Harmonic vibrations (cm^-1): 21, 26, 41, 52, 59, 73, 78, 107, 111, 126, 140, 146, 168, 177, 184, 226, 231, 254, 263, 289, 297, 343, 350, 379, 421, 438, 470, 500, 515, 556, 564, 569, 598, 619, 629, 642, 652, 689, 707, 719, 726, 747, 751, 777, 795, 814, 831, 855, 904, 914, 940, 949, 976, 980, 1003, 1010, 1065, 1071, 1078, 1107, 1113, 1132, 1147, 1161, 1174, 1205, 1217, 1223, 1229, 1258, 1272, 1283, 1293, 1298, 1307, 1323, 1326, 1339, 1369, 1375, 1391, 1409, 1430, 1431, 1475, 1512, 1560, 1636, 1645, 1669, 1738, 1767, 1817, 3010, 3031, 3043, 3053, 3083, 3100, 3117, 3276, 3516, 3560, 3586, 3600, 3642, 3715, 3772
Zero-point energy: 182.1 kcal/mol
Entropy at 298.15 K (vibrations below 60 cm^-1 counted as 60): 656.5 J/(mol K)
Rotational constants (GHz): 0.473, 0.108, 0.101